## Reaction thermochemistry (computed, isolated molecules, 298.15 K, machine-learned potential, ±3 kJ/mol)

| reaction | type | heat of reaction (kJ/mol) | ΔG (kJ/mol) |
| --- | --- | --- | --- |
| C=C(C)C(O)(C#N)CCC + water (O) = C=C(C)C(O)(CCC)C(N)=O | addition of water to the C≡N bond | -95.9 | -46.1 |
| C=C(C)C(O)(C#N)CCC + chlorine (ClCl) = C=C(C)C(O)(C#N)CCCCl + hydrogen chloride (Cl) | chlorination of a saturated carbon | -121.1 | -117.4 |